Bonds broken and formed, computed (isolated molecules, 298.15 K, bond dissociation enthalpies in kcal/mol, ±0.7 kcal/mol)

NCc1nc2ccc(-c3ccccc3)cc2[nH]1 + F → NCc1nc2ccc(F)cc2[nH]1 + c1ccccc1
Broken: C-C in NCc1nc2ccc(-c3ccccc3)cc2[nH]1 118.3, F-H in F 136.3
Formed: C-F in NCc1nc2ccc(F)cc2[nH]1 126.4, C-H in c1ccccc1 112.6
ΔH = 254.6 - 239.0 = 15.6 kcal/mol